Calculated positions (Å), relaxed molecules. Atoms in the order of the SMILES, hydrogens last

CC(=O)OC=C=CCc1ccccc1:

atom x y z
C1 -0.987 3.961 1.287
C2 -0.237 3.312 0.167
O3 -0.217 3.679 -0.976
O4 0.445 2.231 0.628
C5 1.193 1.530 -0.312
C6 1.862 0.470 0.051
C7 2.502 -0.627 0.361
C8 1.894 -2.010 0.297
C9 0.453 -2.001 -0.126
C10 0.102 -2.163 -1.464
C11 -1.229 -2.100 -1.861
C12 -2.226 -1.871 -0.921
C13 -1.886 -1.708 0.418
C14 -0.554 -1.771 0.810
H15 -0.277 4.368 2.005
H16 -1.607 4.757 0.891
H17 -1.595 3.223 1.803
H18 1.167 1.929 -1.314
H19 3.534 -0.563 0.694
H20 2.485 -2.615 -0.394
H21 1.996 -2.475 1.281
H22 0.877 -2.338 -2.200
H23 -1.485 -2.228 -2.904
H24 -3.262 -1.820 -1.228
H25 -2.656 -1.531 1.156
H26 -0.290 -1.637 1.851

Double bonds: C2=O3, C5=C6, C6=C7
Aromatic bonds: C9:C10, C9:C14, C10:C11, C11:C12, C12:C13, C13:C14

Angles: C1–C2–O3 126°, C1–C2–O4 110°, O3–C2–O4 124°, C2–O4–C5 116°, O4–C5–C6 120°, C5–C6–C7 177°, C6–C7–C8 124°, C7–C8–C9 113°, C8–C9–C10 121°, C8–C9–C14 120°, C10–C9–C14 119°, C9–C10–C11 121°, C10–C11–C12 120°, C11–C12–C13 120°, C12–C13–C14 120°, C9–C14–C13 121°

COC(=O)C[SiH2]c1ccccc1:

atom x y z
C1 -1.129 1.699 2.118
O2 -0.462 0.432 2.154
C3 0.870 0.502 1.996
O4 1.470 1.544 1.889
C5 1.485 -0.854 1.896
Si6 1.918 -1.192 0.087
C7 0.495 -0.695 -1.000
C8 -0.445 -1.634 -1.440
C9 -1.543 -1.247 -2.202
C10 -1.717 0.091 -2.536
C11 -0.793 1.040 -2.110
C12 0.304 0.648 -1.351
H13 -0.752 2.348 2.902
H14 -2.179 1.478 2.272
H15 -0.975 2.174 1.152
H16 2.405 -0.873 2.479
H17 0.799 -1.615 2.263
H18 3.120 -0.413 -0.261
H19 2.183 -2.637 -0.066
H20 -0.320 -2.680 -1.188
H21 -2.258 -1.987 -2.533
H22 -2.569 0.394 -3.130
H23 -0.925 2.080 -2.372
H24 1.016 1.396 -1.024

Double bond: C3=O4
Aromatic bonds: C7:C8, C7:C12, C8:C9, C9:C10, C10:C11, C11:C12

Angles: C1–O2–C3 114°, O2–C3–O4 123°, O2–C3–C5 112°, O4–C3–C5 125°, C3–C5–Si6 109°, C5–Si6–C7 110°, Si6–C7–C8 121°, Si6–C7–C12 120°, C8–C7–C12 118°, C7–C8–C9 121°, C8–C9–C10 120°, C9–C10–C11 120°, C10–C11–C12 120°, C7–C12–C11 121°

O=C=C(S)C[N+](=O)[O-]:

atom x y z
O1 2.877 0.221 -1.006
C2 1.773 0.390 -0.714
C3 0.513 0.628 -0.383
S4 -0.433 1.475 -1.601
C5 -0.064 0.153 0.891
N6 -0.995 -1.035 0.703
O7 -1.675 -1.324 1.672
O8 -0.997 -1.612 -0.369
H9 -1.001 0.395 -2.161
H10 0.685 -0.194 1.599
H11 -0.685 0.905 1.370

Double bonds: O1=C2, C2=C3, N6=O7

Angles: O1–C2–C3 178°, C2–C3–S4 115°, C2–C3–C5 122°, S4–C3–C5 123°, C3–C5–N6 113°, C5–N6–O7 115°, C5–N6–O8 119°, O7–N6–O8 126°

N#CC1=NOCC1:

atom x y z
N1 1.977 -2.738 -0.247
C2 1.451 -1.707 -0.283
C3 0.728 -0.479 -0.276
N4 1.226 0.570 -0.826
O5 0.330 1.608 -0.712
C6 -0.732 1.223 0.200
C7 -0.658 -0.295 0.273
H8 -0.522 1.686 1.164
H9 -1.659 1.610 -0.206
H10 -1.383 -0.797 -0.368
H11 -0.761 -0.682 1.283

Double bond: C3=N4
Triple bond: N1#C2

Angles: N1–C2–C3 176°, C2–C3–N4 120°, C2–C3–C7 125°, N4–C3–C7 114°, C3–N4–O5 109°, N4–O5–C6 109°, O5–C6–C7 105°, C3–C7–C6 99°